## Enthalpies of isomers, calculated (gas phase, 298.15 K, machine-learned potential, ±3 kJ/mol)

### C10H7ClFNO2

{"isomer": "O=C1NC(=O)[C@H](c2ccc(F)cc2)[C@H]1Cl", "delta_h_relative_to_the_lowest_isomer_listed_kj_per_mol": 0}
{"isomer": "O=C1NC(=O)[C@H](c2ccc(Cl)cc2)[C@H]1F", "delta_h_relative_to_the_lowest_isomer_listed_kj_per_mol": 8}

### C9H13NO3

{"isomer": "CC(=O)C/C=C/C(=O)CNC(C)=O", "delta_h_relative_to_the_lowest_isomer_listed_kj_per_mol": 0}
{"isomer": "C=C[C@H](N/C=C\\C(C)=O)C(=O)OC", "delta_h_relative_to_the_lowest_isomer_listed_kj_per_mol": 75}
{"isomer": "C=CO[C@H](/C=C/[C@H]1CO1)NC(C)=O", "delta_h_relative_to_the_lowest_isomer_listed_kj_per_mol": 209}
{"isomer": "C=C[C@H](OC/C=C/C(=C)C)[N+](=O)[O-]", "delta_h_relative_to_the_lowest_isomer_listed_kj_per_mol": 436}